# Bond strengths (calculated, isolated molecules, 298.15 K, some bonds left out, ±0.02 eV)

## CS(=O)(=O)c1cccc(CN)n1

bond	radicals formed	bond dissociation enthalpy (eV)
C-H	CS(=O)(=O)c1[c]ccc(CN)n1 + [H]	5.034
C-H	CS(=O)(=O)c1cc[c]c(CN)n1 + [H]	4.927
C-H	CS(=O)(=O)c1c[c]cc(CN)n1 + [H]	4.864
C-H	[CH2]S(=O)(=O)c1cccc(CN)n1 + [H]	4.539
N-H	CS(=O)(=O)c1cccc(C[NH])n1 + [H]	4.372
C-C	CS(=O)(=O)c1ccc[c]n1 + [CH2]N	4.074
C-S	C[S](=O)=O + NCc1ccc[c]n1	3.323
C-H	CS(=O)(=O)c1cccc([CH]N)n1 + [H]	3.292
C-N	[CH2]c1cccc(S(C)(=O)=O)n1 + [NH2]	3.262
C-S	[CH3] + NCc1cccc([S](=O)=O)n1	3.153

## Cc1cnnnc1O

bond	radicals formed	bond dissociation enthalpy (eV)
C-O	Cc1[c]nnnc1 + [OH]	5.010
C-H	Cc1[c]nnnc1O + [H]	4.730
C-C	[CH3] + Oc1[c]cnnn1	4.591
O-H	Cc1cnnnc1[O] + [H]	4.449
C-H	[CH2]c1cnnnc1O + [H]	3.917

## CC(=O)NN1CCC([N+](=O)[O-])CC1

bond	radicals formed	bond dissociation enthalpy (eV)
C-H	CC(=O)NN1C[CH]C([N+](=O)[O-])CC1 + [H]	4.419
C-H	[CH2]C(=O)NN1CCC([N+](=O)[O-])CC1 + [H]	4.282
C-H	CC(=O)NN1[CH]CC([N+](=O)[O-])CC1 + [H]	4.084
C-C	[CH3] + O=[C]NN1CCC([N+](=O)[O-])CC1	3.796
N-H	CC(=O)[N]N1CCC([N+](=O)[O-])CC1 + [H]	3.703
C-N	C[C]=O + [NH]N1CCC([N+](=O)[O-])CC1	3.317
N-N	CC([NH])=O + O=[N+]([O-])C1CC[N]CC1	3.152
C-N	CC(=O)NN1CC[CH]CC1 + O=[N+][O-]	2.684

## CCCNC(=O)NCC#N

bond	radicals formed	bond dissociation enthalpy (eV)
C-C	[CH2]NC(=O)NCCC + [C]#N	4.813
N-H	CCC[N]C(=O)NCC#N + [H]	4.481
N-H	CCCNC(=O)[N]CC#N + [H]	4.417
C-H	[CH2]CCNC(=O)NCC#N + [H]	4.406
C-H	C[CH]CNC(=O)NCC#N + [H]	4.301
C-N	CCC[NH] + N#CCN[C]=O	4.169
C-N	CCCN[C]=O + N#CC[NH]	4.090
C-H	CC[CH]NC(=O)NCC#N + [H]	4.072
C-N	[CH2]CC + N#CCNC([NH])=O	4.019
C-C	[CH3] + [CH2]CNC(=O)NCC#N	3.920
C-H	CCCNC(=O)N[CH]C#N + [H]	3.720
C-C	[CH2]C + [CH2]NC(=O)NCC#N	3.625
C-N	CCCNC([NH])=O + [CH2]C#N	3.480

## Cc1cccnc1Cl

bond	radicals formed	bond dissociation enthalpy (eV)
C-H	Cc1c[c]cnc1Cl + [H]	4.941
C-H	Cc1[c]ccnc1Cl + [H]	4.873
C-H	Cc1cc[c]nc1Cl + [H]	4.709
C-C	[CH3] + Clc1[c]cccn1	4.602
C-Cl	Cc1[c]nccc1 + [Cl]	4.045
C-H	[CH2]c1cccnc1Cl + [H]	3.926

## NCOc1cccc(Br)c1

bond	radicals formed	bond dissociation enthalpy (eV)
C-H	NCOc1cc[c]c(Br)c1 + [H]	4.988
C-H	NCOc1[c]c(Br)ccc1 + [H]	4.894
C-H	NCOc1c[c]cc(Br)c1 + [H]	4.884
C-H	NCOc1[c]ccc(Br)c1 + [H]	4.877
N-H	[NH]COc1cccc(Br)c1 + [H]	4.468
C-O	NC[O] + Brc1c[c]ccc1	4.400
C-H	N[CH]Oc1cccc(Br)c1 + [H]	4.147
C-N	[NH2] + [CH2]Oc1cccc(Br)c1	3.884
C-Br	NCOc1c[c]ccc1 + [Br]	3.555
C-O	[CH2]N + [O]c1cccc(Br)c1	2.872

## Sc1ccc(S)nc1

bond	radicals formed	bond dissociation enthalpy (eV)
C-H	Sc1c[c]c(S)nc1 + [H]	4.921
C-H	Sc1[c]cc(S)nc1 + [H]	4.888
C-H	Sc1[c]nc(S)cc1 + [H]	4.671
C-S	[SH] + Sc1cc[c]cn1	3.827
C-S	Sc1cc[c]nc1 + [SH]	3.699
S-H	[S]c1ccc(S)cn1 + [H]	3.653
S-H	[S]c1ccc(S)nc1 + [H]	3.417

## CSN1C(=O)CC(=O)NC1=O

bond	radicals formed	bond dissociation enthalpy (eV)
N-H	CSN1C(=O)CC(=O)[N]C1=O + [H]	5.145
C-H	[CH2]SN1C(=O)CC(=O)NC1=O + [H]	4.178
C-H	CSN1C(=O)[CH]C(=O)NC1=O + [H]	3.972
N-S	C[S] + O=C1CC(=O)NC(=O)[N]1	3.419
C-S	[CH3] + O=C1CC(=O)N([S])C(=O)N1	3.088